Computed positions (bohr), a relaxed molecule. Atoms in the order of the SMILES, hydrogens last

20
C8H10O2
O 2.037 2.978 9.788
C 1.593 1.775 7.890
C 1.444 2.871 5.357
C 0.926 1.403 3.344
C 0.737 2.358 0.795
C 0.204 0.980 -1.292
C -0.292 -1.713 -1.343
C -0.792 -3.092 -3.420
C -0.994 -2.154 -6.077
O -3.415 -2.698 -7.112
H 1.263 -0.287 7.983
H 1.756 4.886 5.184
H 0.637 -0.599 3.672
H 1.055 4.368 0.567
H 0.135 1.982 -3.070
H -0.255 -2.706 0.445
H -1.158 -5.094 -3.190
H 0.345 -3.158 -7.274
H -0.570 -0.143 -6.219
H -4.660 -1.951 -6.026

Bonds of each atom but hydrogen, with their lengths:
O1: C2 2.291
C2: O1 2.291, C3 2.764, H11 2.090
C3: C2 2.764, C4 2.545, H12 2.046
C4: C3 2.545, C5 2.729, H13 2.049
C5: C4 2.729, C6 2.557, H14 2.048
C6: C5 2.557, C7 2.739, H15 2.042
C7: C6 2.739, C8 2.543, H16 2.046
C8: C7 2.543, C9 2.825, H17 2.048
C9: C8 2.825, O10 2.689, H18 2.058, H19 2.060
O10: C9 2.689, H20 1.813

Double bonds: O1=C2, C3=C4, C5=C6, C7=C8

C3=C4 E: C2 and C5 on opposite sides
C5=C6 Z: C4 and C7 on the same side
C7=C8 Z: C6 and C9 on the same side

SMILES: O=C/C=C/C=C\C=C/CO